Computed isomers of C6H5F2NO (gas phase, 298.15 K, ±0.2 kcal/mol)

isomer: relative enthalpy (kcal/mol)
C#C[C@@H]1NC(=O)[C@H]1C(F)F: 0.0
C#C[C@@H]1NC(=O)[C@@H]1C(F)F: 1.8